Bonds broken and formed (calculated, gas phase, 298.15 K, bond dissociation enthalpies in kJ/mol, ±2 kJ/mol)

NCOCC(F)(F)F + CCl (chloromethane) -> COCC(F)(F)F + NCCl
Broken: O-C in NCOCC(F)(F)F 355.2, C-Cl in CCl (chloromethane) 349.7
Formed: O-C in COCC(F)(F)F 353.5, C-Cl in NCCl 342.8
ΔH = 704.9 - 696.3 = 8.6 kJ/mol